## Reaction enthalpies from bond strengths, computed (gas phase, 298.15 K, bond dissociation enthalpies in kJ/mol, ±3 kJ/mol)

CC(C)(C)N(N)c1ccccc1CN + methane, C -> Cc1ccccc1CN + CC(C)(C)NN
Broken: C-N in CC(C)(C)N(N)c1ccccc1CN 323.0, C-H in methane, C 438.0
Formed: C-C in Cc1ccccc1CN 430.2, N-H in CC(C)(C)NN 337.6
ΔH = 761.0 - 767.8 = -6.8 kJ/mol